Bonds broken and formed (calculated, isolated molecules, 298.15 K, bond dissociation enthalpies in kcal/mol, from a machine-learned potential, ±0.6 kcal/mol):

O=C(Cc1ccccc1)OP(=O)(O)O + OO → O=C(CO)OP(=O)(O)O + Oc1ccccc1; broken C-C in O=C(Cc1ccccc1)OP(=O)(O)O 98.5, O-O in OO 50.1; formed C-O in O=C(CO)OP(=O)(O)O 89.4, C-O in Oc1ccccc1 111.3; ΔH 148.6 - 200.7 = -52.1 kcal/mol